Distorted molecules, computed positions (Å) and forces (eV/Å, ±0.009). Atoms in the order of the SMILES, hydrogens last

# N#C[C@@](N)(COC(F)(F)F)c1ccccc1

Energy above the relaxed shape: 1.403 eV

atom x y z Fx Fy Fz
N1 -2.947 -0.182 1.380 -0.023 -0.001 0.028
C2 -1.822 -0.085 1.133 -0.008 0.014 -0.068
C3 -0.372 0.059 0.852 -0.309 -0.026 -0.202
N4 0.350 0.610 1.988 -0.001 0.066 -0.108
C5 0.203 -1.324 0.554 -0.008 0.004 -0.006
O6 0.029 -2.113 1.738 0.000 0.050 -0.017
C7 0.427 -3.389 1.634 0.014 -0.037 -0.033
F8 0.212 -3.986 2.788 0.001 -0.001 0.019
F9 1.727 -3.493 1.337 -0.014 0.016 0.007
F10 -0.236 -4.051 0.682 0.001 0.003 0.003
C11 -0.161 0.915 -0.393 4.259 0.408 2.589
C12 -0.956 1.116 -1.399 -10.439 -5.307 1.689
C13 -0.906 1.750 -2.529 2.090 2.805 -3.543
C14 0.319 2.377 -2.717 0.323 0.573 -0.773
C15 1.304 2.272 -1.743 0.088 0.003 0.036
C16 1.070 1.541 -0.584 0.808 0.071 0.539
H17 0.231 0.008 2.792 -0.009 -0.018 -0.016
H18 -0.019 1.522 2.224 -0.004 0.006 0.010
H19 -0.323 -1.782 -0.281 -0.009 -0.003 -0.016
H20 1.263 -1.216 0.332 0.008 -0.001 0.002
H21 -2.110 0.549 -1.224 3.093 1.478 -0.434
H22 -1.680 1.831 -3.278 -0.104 -0.218 0.318
H23 0.504 2.949 -3.616 0.117 0.055 -0.011
H24 2.259 2.759 -1.882 -0.011 -0.003 -0.001
H25 1.830 1.460 0.179 0.135 0.061 -0.014

# [N-]=[N+]=NC(=O)c1ncccc1Br

Energy above the relaxed shape: 0.609 eV

atom x y z Fx Fy Fz
N1 2.576 2.046 -3.444 1.719 2.912 -4.048
N2 2.156 1.464 -2.624 0.589 0.836 -1.038
N3 1.855 0.778 -1.728 -3.794 -3.078 5.344
C4 0.466 1.078 -1.300 -0.306 -0.456 -0.424
O5 -0.250 1.921 -1.808 1.299 -0.837 0.483
C6 -0.030 0.124 -0.219 0.570 2.032 0.132
N7 0.375 -1.122 -0.314 0.008 -0.796 -0.389
C8 -0.068 -1.999 0.579 -0.316 1.014 0.503
C9 -0.869 -1.613 1.655 -0.710 -0.969 1.006
C10 -1.269 -0.289 1.834 1.979 -0.150 -2.462
C11 -0.782 0.636 0.853 -0.842 -1.815 0.851
Br12 -1.259 2.405 1.092 -0.042 0.665 -0.062
H13 0.243 -3.008 0.461 0.204 -0.633 -0.079
H14 -1.195 -2.405 2.377 0.305 0.904 -0.711
H15 -1.849 0.031 2.645 -0.663 0.371 0.897

# C=C/C=C/C=C/NC(C)=O

Energy above the relaxed shape: 8.839 eV

atom x y z Fx Fy Fz
C1 2.344 -2.134 4.020 -0.475 -3.408 -7.003
C2 1.684 -1.195 3.257 1.139 -5.881 -0.209
C3 1.200 -1.518 1.880 -12.476 29.159 16.649
C4 0.619 -0.174 1.357 2.145 -8.629 0.623
C5 0.247 -0.379 -0.006 -3.534 8.967 3.374
C6 -0.446 0.661 -0.567 -2.519 1.695 1.704
N7 -1.023 0.633 -1.883 0.044 3.985 5.234
C8 -1.706 1.713 -2.306 -2.889 4.735 -1.706
C9 -2.017 1.577 -3.852 2.405 1.799 -0.475
O10 -2.165 2.817 -1.696 2.775 -5.866 -2.031
H11 2.625 -3.225 3.377 -0.698 3.158 1.952
H12 2.760 -2.155 4.930 1.015 0.627 3.319
H13 1.331 -0.484 3.873 -1.336 3.357 1.021
H14 1.535 -2.096 1.493 12.047 -21.834 -15.141
H15 0.247 0.426 2.177 -0.085 0.644 -0.860
H16 0.495 -0.991 -0.681 2.574 -5.744 -3.931
H17 -0.908 1.602 0.155 1.487 -2.755 -2.551
H18 -0.811 -0.057 -2.485 0.820 -2.525 -2.444
H19 -1.529 0.750 -4.463 -0.171 1.198 1.037
H20 -2.025 2.599 -4.415 1.316 -1.506 1.188
H21 -3.010 1.489 -4.016 -3.587 -1.178 0.248

# CCC(C)(C)C(F)(F)F

Energy above the relaxed shape: 0.300 eV

atom x y z Fx Fy Fz
C1 -0.419 1.561 -1.435 -0.878 1.630 2.480
C2 0.554 0.551 -0.913 0.699 -1.584 -0.651
C3 0.115 -0.342 0.283 -1.952 1.720 -1.031
C4 -0.218 0.529 1.486 1.691 0.515 0.565
C5 -1.144 -1.124 -0.097 0.874 -1.394 0.516
C6 1.215 -1.258 0.614 -0.329 -1.913 -0.143
F7 0.852 -2.089 1.635 0.543 0.361 -0.503
F8 2.318 -0.636 0.971 0.630 0.040 0.149
F9 1.501 -2.068 -0.452 0.147 0.433 0.837
H10 -1.365 1.141 -1.735 -0.184 -0.237 -0.256
H11 -0.017 2.160 -2.229 0.274 0.088 -0.448
H12 -0.667 2.300 -0.581 0.269 -0.939 -1.355
H13 1.477 1.004 -0.603 0.435 0.606 0.036
H14 0.839 -0.111 -1.759 -0.180 0.182 0.524
H15 -0.404 -0.094 2.350 -0.255 -0.056 0.214
H16 -1.053 1.185 1.310 -0.340 0.020 -0.155
H17 0.662 1.176 1.744 -0.737 -0.469 -0.192
H18 -1.418 -1.836 0.704 0.069 0.402 -0.390
H19 -0.963 -1.699 -1.001 -0.074 -0.079 -0.095
H20 -1.960 -0.471 -0.266 -0.701 0.676 -0.101

# N[C@@](O)(CO)CCCO

Energy above the relaxed shape: 0.252 eV

atom x y z Fx Fy Fz
N1 1.458 -0.634 0.328 0.350 -0.260 -1.750
C2 0.109 -0.793 -0.153 -0.650 1.353 0.034
O3 0.036 -0.358 -1.507 0.743 -1.178 -0.682
C4 -0.237 -2.249 -0.114 -1.629 -0.407 0.988
O5 0.564 -2.971 -0.969 1.397 -0.156 -0.589
C6 -0.909 0.051 0.635 -0.417 -1.242 -0.035
C7 -0.542 1.444 1.010 -0.531 1.848 -0.142
C8 -0.384 2.419 -0.157 1.011 -0.310 -0.982
O9 0.841 2.171 -0.937 -0.878 -0.064 0.491
H10 1.496 -0.829 1.288 0.207 -0.099 1.444
H11 1.767 0.307 0.129 0.131 0.137 0.186
H12 0.440 -1.097 -2.038 -0.550 1.001 0.632
H13 -0.144 -2.623 0.919 -0.057 0.143 -0.095
H14 -1.285 -2.403 -0.430 0.449 0.159 0.155
H15 1.462 -2.669 -0.732 -0.219 -0.371 -0.278
H16 -1.848 0.031 0.071 0.040 0.023 0.140
H17 -1.071 -0.478 1.579 -0.176 -0.196 -0.065
H18 0.358 1.481 1.601 0.430 -0.065 0.209
H19 -1.334 1.881 1.665 0.377 -0.464 -0.394
H20 -0.333 3.461 0.178 0.224 -0.336 0.059
H21 -1.226 2.362 -0.852 -0.131 -0.132 0.160
H22 0.684 1.369 -1.481 -0.123 0.614 0.516

# O=CC[C@@H]([SiH3])N=O

Energy above the relaxed shape: 2.604 eV

atom x y z Fx Fy Fz
O1 -2.117 -0.373 -1.728 2.757 -1.901 2.941
C2 -1.537 -1.102 -0.859 -5.179 -0.098 -2.541
C3 -0.546 -0.681 0.173 -1.336 -9.456 -0.171
C4 0.104 0.426 -0.099 0.211 9.434 -4.440
Si5 1.121 1.202 1.148 1.539 -1.381 1.949
N6 0.849 0.533 -1.342 1.393 -3.248 -2.279
O7 1.045 -0.574 -1.964 -0.903 3.201 2.149
H8 -2.054 -2.174 -0.750 1.574 1.814 -0.019
H9 0.178 -1.651 0.155 -1.127 2.078 0.176
H10 -0.952 -0.726 1.140 -0.989 -0.135 1.264
H11 -0.754 1.390 -0.492 2.034 -2.408 1.322
H12 1.857 2.301 0.765 0.585 2.058 -0.715
H13 0.471 1.304 2.441 -0.504 0.236 0.223
H14 2.208 0.214 1.347 -0.055 -0.195 0.138

# Cc1ccc([C@@H]2CC(=O)N2)cc1

Energy above the relaxed shape: 11.607 eV

atom x y z Fx Fy Fz
C1 -1.994 -2.561 2.145 -8.753 23.657 -5.708
C2 -1.017 -1.548 1.128 -2.646 -9.979 11.298
C3 0.084 -1.471 1.809 5.969 6.008 -5.332
C4 1.033 -0.667 1.101 -3.164 3.576 -4.203
C5 0.520 0.259 -0.260 -3.122 -8.293 7.012
C6 1.487 1.039 -0.788 -0.870 0.418 -6.413
C7 1.111 2.376 -0.919 -2.568 11.865 2.509
C8 0.997 2.443 -2.504 0.184 -1.309 3.847
O9 0.742 3.284 -3.321 0.249 -1.016 -0.180
N10 1.267 1.080 -2.355 0.170 2.022 0.032
C11 -0.840 -0.084 -0.610 7.495 8.614 -6.373
C12 -1.385 -0.856 0.206 -13.575 0.077 -5.266
H13 -1.774 -3.338 2.227 7.109 -20.636 2.782
H14 -2.137 -1.866 3.016 0.149 -1.421 -0.547
H15 -3.037 -2.643 1.588 1.767 0.449 1.179
H16 0.614 -1.991 2.404 2.043 -4.278 5.163
H17 2.007 -0.299 1.242 1.325 -0.451 1.122
H18 2.471 0.879 -0.715 3.468 -1.001 1.330
H19 1.874 3.275 -0.523 -1.801 -2.466 -0.718
H20 -0.053 2.772 -0.369 3.566 -1.481 -1.570
H21 1.288 0.418 -3.035 0.271 -2.754 -2.318
H22 -1.220 0.524 -1.541 0.051 -1.682 2.018
H23 -2.586 -0.989 -0.019 2.685 0.081 0.335

# O=C(/C=C(/O)Oc1ccccc1)CS

Energy above the relaxed shape: 0.686 eV

atom x y z Fx Fy Fz
O1 -1.027 -1.643 3.938 0.010 0.007 -0.049
C2 -0.684 -1.406 2.790 -0.012 -0.010 0.058
C3 0.426 -0.486 2.547 0.000 -0.002 -0.002
C4 0.955 -0.112 1.367 0.002 0.010 0.008
O5 1.942 0.791 1.233 -0.001 -0.009 -0.025
O6 0.610 -0.657 0.193 0.018 0.024 -0.028
C7 0.560 0.166 -0.933 -0.016 -0.027 0.049
C8 1.138 -0.323 -2.090 -0.186 0.401 -0.123
C9 1.041 0.429 -3.257 -0.735 1.978 -1.257
C10 0.368 1.720 -3.358 0.760 -6.121 9.497
C11 -0.199 2.119 -2.073 0.452 0.368 -2.379
C12 -0.118 1.375 -0.904 0.162 -0.075 -0.402
C13 -1.445 -2.045 1.650 -0.010 0.040 -0.001
S14 -2.551 -0.841 0.858 0.005 -0.010 -0.015
H15 0.862 -0.069 3.444 -0.005 -0.004 0.003
H16 2.120 1.185 2.091 -0.001 0.005 0.014
H17 1.652 -1.272 -2.068 0.003 0.025 -0.063
H18 1.489 0.060 -4.168 0.111 -0.222 0.030
H19 0.304 2.233 -4.156 -0.438 3.535 -5.503
H20 -0.722 3.064 -2.065 -0.107 0.067 0.223
H21 -0.581 1.712 0.013 -0.012 0.044 -0.050
H22 -0.786 -2.395 0.863 0.012 -0.009 -0.016
H23 -2.024 -2.870 2.051 -0.007 -0.017 0.014
H24 -3.337 -0.663 1.925 -0.006 0.003 0.014